Conformers of CSc1ccc(C(C)=O)[nH]1, computed (gas phase, atoms numbered as in the SMILES, hydrogens last, from a machine-learned potential, ±0.004 eV):

| conformer | shape | ΔE (eV) |
| --- | --- | --- |
| 1 | C1-S2-C3-C4 -90°; C5-C6-C7-C8 1° | 0.000 |
| 2 | C1-S2-C3-C4 0°; C5-C6-C7-C8 0° | 0.032 |
| 3 | C1-S2-C3-C4 1°; C5-C6-C7-C8 180° | 0.219 |